**Deprotonation enthalpy by substituent (calculated, gas phase, 298.15 K, from a machine-learned potential, ±2 kJ/mol)**

substituent	molecule	product	deprotonation enthalpy (kJ/mol)
formyl	NCC(=O)OCC=O	NCC(=O)O[CH-]C=O	1472.2
methoxycarbonyl	COC(=O)COC(=O)CN	COC(=O)[CH-]OC(=O)CN	1515.7
cyano	N#CCOC(=O)CN	N#C[CH-]OC(=O)CN	1517.6
methylsulfinyl	CS(=O)COC(=O)CN	CS(=O)[CH-]OC(=O)CN	1528.9
carbamoyl	NCC(=O)OCC(N)=O	NCC(=O)O[CH-]C(N)=O	1537.9